Calculated conformers (isolated molecules, atoms numbered as in the SMILES, hydrogens last, from a machine-learned potential, ±0.4 kJ/mol)

CCO/N=C/c1cnc(SC[C@]2(C)CCOC2)c2[nH]ccc12

| conformer | shape | ΔE (kJ/mol) |
| --- | --- | --- |
| 1 | C1-C2-O3-N4 -72°; C2-O3-N4-C5 176°; N4-C5-C6-C7 179°; N8-C9-S10-C11 -13°; C9-S10-C11-C12 -94° | 0.0 |
| 2 | C1-C2-O3-N4 179°; C2-O3-N4-C5 -180°; N4-C5-C6-C7 -180°; N8-C9-S10-C11 0°; C9-S10-C11-C12 93° | 1.0 |
| 3 | C1-C2-O3-N4 -72°; C2-O3-N4-C5 176°; N4-C5-C6-C7 179°; N8-C9-S10-C11 -20°; C9-S10-C11-C12 -91° | 2.2 |
| 4 | C1-C2-O3-N4 -179°; C2-O3-N4-C5 -179°; N4-C5-C6-C7 -180°; N8-C9-S10-C11 -10°; C9-S10-C11-C12 -96° | 2.5 |
| 5 | C1-C2-O3-N4 179°; C2-O3-N4-C5 180°; N4-C5-C6-C7 -180°; N8-C9-S10-C11 -1°; C9-S10-C11-C12 -180° | 7.1 |

CCO/N=C\c1cnc(SC[C@]2(C)CCOC2)c2[nH]ccc12

| conformer | shape | ΔE (kJ/mol) |
| --- | --- | --- |
| 1 | C1-C2-O3-N4 -179°; C2-O3-N4-C5 -179°; N4-C5-C6-C7 -4°; N8-C9-S10-C11 -7°; C9-S10-C11-C12 104° | 0.0 |
| 2 | C1-C2-O3-N4 -179°; C2-O3-N4-C5 176°; N4-C5-C6-C7 -142°; N8-C9-S10-C11 4°; C9-S10-C11-C12 100° | 4.4 |
| 3 | C1-C2-O3-N4 -74°; C2-O3-N4-C5 -180°; N4-C5-C6-C7 146°; N8-C9-S10-C11 7°; C9-S10-C11-C12 99° | 4.7 |
| 4 | C1-C2-O3-N4 180°; C2-O3-N4-C5 175°; N4-C5-C6-C7 -144°; N8-C9-S10-C11 0°; C9-S10-C11-C12 92° | 7.4 |
| 5 | C1-C2-O3-N4 74°; C2-O3-N4-C5 -179°; N4-C5-C6-C7 -147°; N8-C9-S10-C11 -20°; C9-S10-C11-C12 -93° | 8.8 |

N#CC/C=C\c1cccc([N+](=O)[O-])c1

| conformer | shape | ΔE (kJ/mol) |
| --- | --- | --- |
| 1 | C2-C3-C4-C5 -101°; C4-C5-C6-C7 44°; C9-C10-N11-O12 -1° | 0.0 |
| 2 | C2-C3-C4-C5 138°; C4-C5-C6-C7 -140°; C9-C10-N11-O12 177° | 2.0 |
| 3 | C2-C3-C4-C5 -139°; C4-C5-C6-C7 -41°; C9-C10-N11-O12 -178° | 3.8 |

C=C[C@H](C=O)C[C@H](C=C)N(C)C

| conformer | shape | ΔE (kJ/mol) |
| --- | --- | --- |
| 1 | C1-C2-C3-C4 -104°; C2-C3-C4-O5 -119°; C2-C3-C6-C7 -63°; C3-C6-C7-C8 -57°; C6-C7-C8-C9 113° | 0.0 |
| 2 | C1-C2-C3-C4 -124°; C2-C3-C4-O5 -57°; C2-C3-C6-C7 -172°; C3-C6-C7-C8 65°; C6-C7-C8-C9 104° | 0.1 |
| 3 | C1-C2-C3-C4 26°; C2-C3-C4-O5 -111°; C2-C3-C6-C7 -174°; C3-C6-C7-C8 175°; C6-C7-C8-C9 121° | 0.3 |
| 4 | C1-C2-C3-C4 -110°; C2-C3-C4-O5 -104°; C2-C3-C6-C7 179°; C3-C6-C7-C8 173°; C6-C7-C8-C9 -1° | 1.5 |
| 5 | C1-C2-C3-C4 -96°; C2-C3-C4-O5 -130°; C2-C3-C6-C7 -84°; C3-C6-C7-C8 71°; C6-C7-C8-C9 105° | 2.2 |